Calculated bond dissociation enthalpies of CC(=O)CSCCc1ccccc1 (isolated molecules, 298.15 K, from a machine-learned potential, ±2 kJ/mol)

bond	radicals formed	bond dissociation enthalpy (kJ/mol)
C-S	[CH2]C(C)=O + [S]CCc1ccccc1	290
C-C	[CH2]SCC(C)=O + benzyl radical, [CH2]c1ccccc1	301
C-S	CC(=O)C[S] + [CH2]Cc1ccccc1	322
C-C	acetyl radical, C[C]=O + [CH2]SCCc1ccccc1	323
C-C	methyl radical, [CH3] + O=[C]CSCCc1ccccc1	356
C-H	CC(=O)[CH]SCCc1ccccc1 + hydrogen atom, [H]	358
C-H	CC(=O)CSC[CH]c1ccccc1 + hydrogen atom, [H]	364
C-H	CC(=O)CS[CH]Cc1ccccc1 + hydrogen atom, [H]	392
C-H	[CH2]C(=O)CSCCc1ccccc1 + hydrogen atom, [H]	401
C-C	[CH2]CSCC(C)=O + phenyl radical, [c]1ccccc1	429
C-H	CC(=O)CSCCc1c[c]ccc1 + hydrogen atom, [H]	471
C-H	CC(=O)CSCCc1[c]cccc1 + hydrogen atom, [H]	471
C-H	CC(=O)CSCCc1cc[c]cc1 + hydrogen atom, [H]	472